**Reaction energies, computed (isolated molecules, 298.15 K, machine-learned potential, ±0.8 kcal/mol)**

reaction: heat of reaction (kcal/mol)
CC(=O)NC1CC(CO)OC1=O + ClCl (chlorine) = CC(=O)NC1(Cl)CC(CO)OC1=O + Cl (hydrogen chloride): -29.1
CC(=O)NC1CC(CO)OC1=O + ClCl (chlorine) = CC(=O)NC1CC(Cl)(CO)OC1=O + Cl (hydrogen chloride): -31.8